## Effects of one substituent (computed, isolated molecules, 298.15 K, ±2 kJ/mol)

### Bond dissociation enthalpy

substituent,molecule,product,bond dissociation enthalpy (kJ/mol)
isopropyl,CC(C)CC(CO)c1ccc(F)cc1,[CH2]C(CC(C)C)c1ccc(F)cc1 + [OH],394.4
4-aminophenyl,Nc1ccc(CC(CO)c2ccc(F)cc2)cc1,[CH2]C(Cc1ccc(N)cc1)c1ccc(F)cc1 + [OH],396.3
aminomethyl,NCCC(CO)c1ccc(F)cc1,[CH2]C(CCN)c1ccc(F)cc1 + [OH],395.7
isopropenyl,C=C(C)CC(CO)c1ccc(F)cc1,[CH2]C(CC(=C)C)c1ccc(F)cc1 + [OH],397.2
methoxy,COCC(CO)c1ccc(F)cc1,[CH2]C(COC)c1ccc(F)cc1 + [OH],400.2
H,CC(CO)c1ccc(F)cc1,[CH2]C(C)c1ccc(F)cc1 + [OH],398.8
propynyl,CC#CCC(CO)c1ccc(F)cc1,[CH2]C(CC#CC)c1ccc(F)cc1 + [OH],396.8
trifluoromethoxy,OCC(COC(F)(F)F)c1ccc(F)cc1,[OH] + [CH2]C(COC(F)(F)F)c1ccc(F)cc1,395.1

substituent	molecule	product	bond dissociation enthalpy (kJ/mol)
aminomethyl	COc1ccc(CN)s1	COc1[c]cc(CN)s1 + [H]	485.1
2-thienyl	COc1ccc(-c2cccs2)s1	COc1[c]cc(-c2cccs2)s1 + [H]	487.0
amino	COc1ccc(N)s1	COc1[c]cc(N)s1 + [H]	484.9
acetoxy	COc1ccc(OC(C)=O)s1	COc1[c]cc(OC(C)=O)s1 + [H]	485.4
dimethylamino	COc1ccc(N(C)C)s1	COc1[c]cc(N(C)C)s1 + [H]	484.4
trifluoromethyl	COc1ccc(C(F)(F)F)s1	COc1[c]cc(C(F)(F)F)s1 + [H]	489.1
H	2-methoxythiophene, COc1cccs1	COc1[c]ccs1 + [H]	486.1
acetamido	COc1ccc(NC(C)=O)s1	COc1[c]cc(NC(C)=O)s1 + [H]	486.2
ethynyl	C#Cc1ccc(OC)s1	C#Cc1c[c]c(OC)s1 + [H]	487.1
cyclopropyl	COc1ccc(C2CC2)s1	COc1[c]cc(C2CC2)s1 + [H]	485.1

### Deprotonation enthalpy

substituent,molecule,product,deprotonation enthalpy (kJ/mol)
mercapto,CN(C)CNS(=O)(=O)CS,CN(C)CNS(=O)(=O)[CH-]S,1490.2
cyano,CN(C)CNS(=O)(=O)CC#N,CN(C)CNS(=O)(=O)[CH-]C#N,1422.2
dimethylamino,CN(C)CNS(=O)(=O)CN(C)C,CN(C)[CH-]S(=O)(=O)NCN(C)C,1544.8
cyclopropyl,CN(C)CNS(=O)(=O)CC1CC1,CN(C)CNS(=O)(=O)[CH-]C1CC1,1526.4
tert-butyl,CN(C)CNS(=O)(=O)CC(C)(C)C,CN(C)CNS(=O)(=O)[CH-]C(C)(C)C,1534.7
acetyl,CC(=O)CS(=O)(=O)NCN(C)C,CC(=O)[CH-]S(=O)(=O)NCN(C)C,1422.0
bromo,CN(C)CNS(=O)(=O)CBr,CN(C)CNS(=O)(=O)[CH-]Br,1485.6
methylsulfonyl,CN(C)CNS(=O)(=O)CS(C)(=O)=O,CN(C)CNS(=O)(=O)[CH-]S(C)(=O)=O,1414.9
methoxycarbonyl,COC(=O)CS(=O)(=O)NCN(C)C,COC(=O)[CH-]S(=O)(=O)NCN(C)C,1426.3
carbamoyl,CN(C)CNS(=O)(=O)CC(N)=O,CN(C)CNS(=O)(=O)[CH-]C(N)=O,1435.8
ethyl,CCCS(=O)(=O)NCN(C)C,CC[CH-]S(=O)(=O)NCN(C)C,1543.2
isopropyl,CC(C)CS(=O)(=O)NCN(C)C,CC(C)[CH-]S(=O)(=O)NCN(C)C,1530.9
methylthio,CSCS(=O)(=O)NCN(C)C,CS[CH-]S(=O)(=O)NCN(C)C,1483.2
amino,CN(C)CNS(=O)(=O)CN,CN(C)CNS(=O)(=O)[CH-]N,1550.1
fluoro,CN(C)CNS(=O)(=O)CF,CN(C)CNS(=O)(=O)[CH-]F,1539.9
acetoxy,CC(=O)OCS(=O)(=O)NCN(C)C,CC(=O)O[CH-]S(=O)(=O)NCN(C)C,1532.0
nitro,CN(C)CNS(=O)(=O)C[N+](=O)[O-],CN(C)CNS(=O)(=O)[CH-][N+](=O)[O-],1380.0
vinyl,C=CCS(=O)(=O)NCN(C)C,C=C[CH-]S(=O)(=O)NCN(C)C,1481.6
formyl,CN(C)CNS(=O)(=O)CC=O,CN(C)CNS(=O)(=O)[CH-]C=O,1399.1
methyl,CCS(=O)(=O)NCN(C)C,C[CH-]S(=O)(=O)NCN(C)C,1547.2
phenyl,CN(C)CNS(=O)(=O)Cc1ccccc1,CN(C)CNS(=O)(=O)[CH-]c1ccccc1,1471.5
ethynyl,C#CCS(=O)(=O)NCN(C)C,C#C[CH-]S(=O)(=O)NCN(C)C,1460.1
benzyl,CN(C)CNS(=O)(=O)CCc1ccccc1,CN(C)CNS(=O)(=O)[CH-]Cc1ccccc1,1526.1
chloro,CN(C)CNS(=O)(=O)CCl,CN(C)CNS(=O)(=O)[CH-]Cl,1499.2
hydroxymethyl,CN(C)CNS(=O)(=O)CCO,CN(C)CNS(=O)(=O)[CH-]CO,1517.6
hydroxy,CN(C)CNS(=O)(=O)CO,CN(C)CNS(=O)(=O)[CH-]O,1558.0
trifluoromethyl,CN(C)CNS(=O)(=O)CC(F)(F)F,CN(C)CNS(=O)(=O)[CH-]C(F)(F)F,1459.2
acetamido,CC(=O)NCS(=O)(=O)NCN(C)C,CC(=O)N[CH-]S(=O)(=O)NCN(C)C,1515.7
H,CN(C)CNS(C)(=O)=O,[CH2-]S(=O)(=O)NCN(C)C,1536.4
methoxy,COCS(=O)(=O)NCN(C)C,CO[CH-]S(=O)(=O)NCN(C)C,1539.3
carboxy,CN(C)CNS(=O)(=O)CC(=O)O,CN(C)CNS(=O)(=O)[CH-]C(=O)O,1406.9